Calculated enthalpies of isomers (isolated molecules, 298.15 K):

C7H12O3 (±0.2 kcal/mol)

isomer,relative enthalpy (kcal/mol)
CO[C@H]1CC[C@H](OC)C1=O,0.0
CO[C@@H]1CC[C@H](OC)C1=O,0.7

C5H9F3OSi (±0.5 kcal/mol)

isomer,relative enthalpy (kcal/mol)
C=CC[SiH2]OCC(F)(F)F,0.0
O=CC[C@H]([SiH3])CC(F)(F)F,17.0

C14H23N5O2 (±0.9 kcal/mol)

isomer,relative enthalpy (kcal/mol)
CC(C)(C)[C@H]1CC[C@H](C(=O)Nc2nnn[nH]2)[C@H]2OCC[C@H]21,0.0
C[C@H](N)c1cc(/N=N/[C@@H]2CCC[C@]3(O)CCOC[C@@H]23)[nH]n1,29.4
Nc1[nH]cc(NC[C@]23CCC[C@H]2CCCCN3)c1[N+](=O)[O-],54.7

C9H15BrF3NS (±0.2 kcal/mol)

isomer,relative enthalpy (kcal/mol)
CN(C)C[C@H]1CS[C@H](C(F)(F)F)C[C@H]1Br,0.0
CN(C)C[C@H]1CS[C@@H](C(F)(F)F)C[C@@H]1Br,0.5
CN(C)C[C@H]1CS[C@H](C(F)(F)F)C[C@@H]1Br,1.6
CN(C)C[C@H]1CS[C@@H](C(F)(F)F)C[C@H]1Br,2.4

C8H13N (±0.4 kcal/mol)

isomer,relative enthalpy (kcal/mol)
C=CC[C@H](C#N)C(C)C,0.0
C=CCC[C@H](C#N)CC,0.5
C=CC[C@H](C#N)CCC,1.4
CC[C@H](C#N)CC1CC1,6.8

C9H9FN2O2 (±0.2 kcal/mol)

isomer,relative enthalpy (kcal/mol)
Nc1ccc(CC(=O)O/N=C\F)cc1,0.0
Nc1ccc(CC(=O)O/N=C/F)cc1,1.5

C13H25N3O2S (±0.3 kcal/mol)

isomer,relative enthalpy (kcal/mol)
C[C@H](O[C@H]1CC[C@@H](NN/C=N\O)C1)C1CCSCC1,0.0
C[C@H](O[C@H]1CC[C@H](NN/C=N\O)C1)C1CCSCC1,0.0
C[C@H](O[C@H]1CC[C@H](NN/C=N/O)C1)C1CCSCC1,1.1
C[C@H](O[C@H]1CC[C@@H](NN/C=N/O)C1)C1CCSCC1,2.8

C9H16S (±0.2 kcal/mol)

isomer,relative enthalpy (kcal/mol)
C=C[C@H](CC)S/C=C/CC,0.0
C=C[C@H](CC)S/C=C\CC,0.0